# Conformers, computed (isolated molecules, atoms numbered as in the SMILES, hydrogens last, machine-learned potential, ±0.1 kcal/mol)

## N[C@H]1CC[C@@](N[C@H](Cl)c2nnc(S)o2)([N+](=O)[O-])C1

conformer	shape	relative energy (kcal/mol)
1	H19-N1-C2-C3 71°; C4-C5-N6-C7 58°; C5-N6-C7-Cl8 -129°; N6-C7-C9-N10 9°; N11-C12-S13-H28 176°	0.00
2	H19-N1-C2-C3 62°; C4-C5-N6-C7 174°; C5-N6-C7-Cl8 -166°; N6-C7-C9-N10 -127°; N11-C12-S13-H28 0°	1.34
3	H19-N1-C2-C3 -50°; C4-C5-N6-C7 53°; C5-N6-C7-Cl8 -118°; N6-C7-C9-N10 -140°; N11-C12-S13-H28 -162°	1.52
4	H19-N1-C2-C3 173°; C4-C5-N6-C7 175°; C5-N6-C7-Cl8 -164°; N6-C7-C9-N10 -125°; N11-C12-S13-H28 -176°	1.66
5	H19-N1-C2-C3 -51°; C4-C5-N6-C7 -176°; C5-N6-C7-Cl8 -148°; N6-C7-C9-N10 -129°; N11-C12-S13-H28 1°	2.23

## N[C@H]1CC[C@@](N[C@@H](Cl)c2nnc(S)o2)([N+](=O)[O-])C1

conformer	shape	relative energy (kcal/mol)
1	H19-N1-C2-C3 69°; C4-C5-N6-C7 -177°; C5-N6-C7-Cl8 108°; N6-C7-C9-N10 -11°; N11-C12-S13-H28 -175°; hydrogen bond N6-H···N10 2.24 Å	0.00
2	H19-N1-C2-C3 -68°; C4-C5-N6-C7 178°; C5-N6-C7-Cl8 100°; N6-C7-C9-N10 -5°; N11-C12-S13-H28 -171°; hydrogen bond N6-H···N10 2.22 Å	0.80
3	H19-N1-C2-C3 -175°; C4-C5-N6-C7 -176°; C5-N6-C7-Cl8 134°; N6-C7-C9-N10 -13°; N11-C12-S13-H28 -178°	0.98
4	H19-N1-C2-C3 63°; C4-C5-N6-C7 -171°; C5-N6-C7-Cl8 166°; N6-C7-C9-N10 106°; N11-C12-S13-H28 -167°	1.65
5	H19-N1-C2-C3 -167°; C4-C5-N6-C7 -167°; C5-N6-C7-Cl8 179°; N6-C7-C9-N10 128°; N11-C12-S13-H28 -150°	2.03